# Bond dissociation enthalpy by substituent (computed, isolated molecules, 298.15 K, machine-learned potential, ±0.6 kcal/mol)

| substituent | molecule | product | bond dissociation enthalpy (kcal/mol) |
| --- | --- | --- | --- |
| aminomethyl | NCCNC(=O)CS | NCCN[C]=O + [CH2]S | 80.5 |
| tert-butyl | CC(C)(C)CNC(=O)CS | CC(C)(C)CN[C]=O + [CH2]S | 82.1 |
| carboxy | O=C(O)CNC(=O)CS | O=[C]NCC(=O)O + [CH2]S | 82.1 |
| phenyl | O=C(CS)NCc1ccccc1 | O=[C]NCc1ccccc1 + [CH2]S | 82.3 |
| cyano | N#CCNC(=O)CS | N#CCN[C]=O + [CH2]S | 83.3 |

| substituent | molecule | product | bond dissociation enthalpy (kcal/mol) |
| --- | --- | --- | --- |
| amino | Nc1cccc(C(=O)NCC(F)(F)F)c1 | Nc1c[c]cc(C(=O)NCC(F)(F)F)c1 + [H] | 112.9 |
| ethynyl | C#Cc1cccc(C(=O)NCC(F)(F)F)c1 | C#Cc1c[c]cc(C(=O)NCC(F)(F)F)c1 + [H] | 113.2 |
| methoxycarbonyl | COC(=O)c1cccc(C(=O)NCC(F)(F)F)c1 | COC(=O)c1c[c]cc(C(=O)NCC(F)(F)F)c1 + [H] | 113.3 |
| methylsulfonyl | CS(=O)(=O)c1cccc(C(=O)NCC(F)(F)F)c1 | CS(=O)(=O)c1c[c]cc(C(=O)NCC(F)(F)F)c1 + [H] | 113.5 |
| nitro | O=C(NCC(F)(F)F)c1cccc([N+](=O)[O-])c1 | O=C(NCC(F)(F)F)c1c[c]cc([N+](=O)[O-])c1 + [H] | 113.8 |

| substituent | molecule | product | bond dissociation enthalpy (kcal/mol) |
| --- | --- | --- | --- |
| methylthio | CSc1ccc2cc(C3CC3)oc2c1 | CSc1c[c]c2cc(C3CC3)oc2c1 + [H] | 113.2 |
| phenyl | c1ccc(-c2ccc3cc(C4CC4)oc3c2)cc1 | [c]1cc(-c2ccccc2)cc2oc(C3CC3)cc12 + [H] | 113.3 |
| acetamido | CC(=O)Nc1ccc2cc(C3CC3)oc2c1 | CC(=O)Nc1c[c]c2cc(C3CC3)oc2c1 + [H] | 113.4 |
| carboxy | O=C(O)c1ccc2cc(C3CC3)oc2c1 | O=C(O)c1c[c]c2cc(C3CC3)oc2c1 + [H] | 113.7 |
| methylsulfonyl | CS(=O)(=O)c1ccc2cc(C3CC3)oc2c1 | CS(=O)(=O)c1c[c]c2cc(C3CC3)oc2c1 + [H] | 113.9 |